Conformers (computed, isolated molecules, atoms numbered as in the SMILES, hydrogens last, machine-learned potential, ±0.4 kJ/mol)

**O=C(O)/C=C/CC(F)F**

conformer	shape	energy above the lowest (kJ/mol)
1	O1-C2-O3-H10 0°; O1-C2-C4-C5 -1°; C4-C5-C6-C7 -122°; C5-C6-C7-F8 -180°	0.00
2	O1-C2-O3-H10 0°; O1-C2-C4-C5 180°; C4-C5-C6-C7 -120°; C5-C6-C7-F8 -179°	0.65
3	O1-C2-O3-H10 0°; O1-C2-C4-C5 0°; C4-C5-C6-C7 8°; C5-C6-C7-F8 175°	2.64
4	O1-C2-O3-H10 0°; O1-C2-C4-C5 0°; C4-C5-C6-C7 0°; C5-C6-C7-F8 -60°	6.08
5	O1-C2-O3-H10 -179°; O1-C2-C4-C5 4°; C4-C5-C6-C7 -114°; C5-C6-C7-F8 -176°	23.80

**O=C(O)/C=C\CC(F)F**

conformer	shape	energy above the lowest (kJ/mol)
1	O1-C2-O3-H10 0°; O1-C2-C4-C5 -13°; C4-C5-C6-C7 86°; C5-C6-C7-F8 60°	0.00
2	O1-C2-O3-H10 0°; O1-C2-C4-C5 0°; C4-C5-C6-C7 180°; C5-C6-C7-F8 58°	1.92
3	O1-C2-O3-H10 1°; O1-C2-C4-C5 -168°; C4-C5-C6-C7 -90°; C5-C6-C7-F8 -178°	7.33

**O=C(O)/C=C/CC1CC1**

conformer	shape	energy above the lowest (kJ/mol)
1	O1-C2-O3-H10 0°; O1-C2-C4-C5 0°; C4-C5-C6-C7 -4°; C5-C6-C7-C8 154°	0.00
2	O1-C2-O3-H10 0°; O1-C2-C4-C5 -2°; C4-C5-C6-C7 119°; C5-C6-C7-C8 153°	0.85
3	O1-C2-O3-H10 0°; O1-C2-C4-C5 180°; C4-C5-C6-C7 120°; C5-C6-C7-C8 82°	1.82
4	O1-C2-O3-H10 0°; O1-C2-C4-C5 1°; C4-C5-C6-C7 -118°; C5-C6-C7-C8 83°	1.82
5	O1-C2-O3-H10 0°; O1-C2-C4-C5 0°; C4-C5-C6-C7 -115°; C5-C6-C7-C8 -34°	5.26